# Calculated proton affinities (isolated molecules, 298.15 K, ±0.6 kcal/mol)

## CC(C)(C)c1cc(C2CC2)ccn1

ion formed                   atom  proton affinity (kcal/mol)
CC(C)(C)c1cc(C2CC2)cc[nH+]1  N     235.4

## CN(C)C1(C)OCCO1

ion formed           atom  proton affinity (kcal/mol)
C[NH+](C)C1(C)OCCO1  N     229.7

## O=C(Nc1nnsc1Cc1nccnn1)c1ccsc1

ion formed                         atom  proton affinity (kcal/mol)
[OH+]=C(Nc1nnsc1Cc1nccnn1)c1ccsc1  O     231.0
O=C(Nc1[nH+]nsc1Cc1nccnn1)c1ccsc1  N     229.5
O=C(Nc1nnsc1Cc1nccn[nH+]1)c1ccsc1  N     227.5
O=C(Nc1nnsc1Cc1nncc[nH+]1)c1ccsc1  N     221.1
O=C(Nc1nnsc1Cc1ncc[nH+]n1)c1ccsc1  N     215.8
O=C(Nc1n[nH+]sc1Cc1nccnn1)c1ccsc1  N     212.5

## COC(=O)c1cccc(OCc2ccccc2)c1

ion formed                       atom  proton affinity (kcal/mol)
COC(=[OH+])c1cccc(OCc2ccccc2)c1  O     206.2
COC(=O)c1cccc([OH+]Cc2ccccc2)c1  O     194.4
C[OH+]C(=O)c1cccc(OCc2ccccc2)c1  O     187.1